## Conformers (computed, gas phase, atoms numbered as in the SMILES, hydrogens last, machine-learned potential, ±0.004 eV)

### CC(C)(C)[C@@H](C[Si](C)(C)C)N=O

| conformer | shape | relative energy (eV) |
| --- | --- | --- |
| 1 | C1-C2-C5-C6 -173°; C2-C5-C6-Si7 -165°; C5-C6-Si7-C8 -74°; C2-C5-N11-O12 125° | 0.000 |
| 2 | C1-C2-C5-C6 71°; C2-C5-C6-Si7 -153°; C5-C6-Si7-C8 64°; C2-C5-N11-O12 120° | 0.003 |
| 3 | C1-C2-C5-C6 -178°; C2-C5-C6-Si7 -152°; C5-C6-Si7-C8 70°; C2-C5-N11-O12 -122° | 0.035 |
| 4 | C1-C2-C5-C6 80°; C2-C5-C6-Si7 -73°; C5-C6-Si7-C8 90°; C2-C5-N11-O12 130° | 0.095 |

### CC(C)(C)[C@@H](Cc1ccc([N+](=O)[O-])cc1)N=O

| conformer | shape | relative energy (eV) |
| --- | --- | --- |
| 1 | C1-C2-C5-C6 71°; C2-C5-C6-C7 -167°; C5-C6-C7-C8 -99°; C9-C10-N11-O12 179°; C2-C5-N16-O17 128° | 0.000 |
| 2 | C1-C2-C5-C6 180°; C2-C5-C6-C7 -165°; C5-C6-C7-C8 -107°; C9-C10-N11-O12 -179°; C2-C5-N16-O17 -114° | 0.032 |
| 3 | C1-C2-C5-C6 76°; C2-C5-C6-C7 -68°; C5-C6-C7-C8 118°; C9-C10-N11-O12 179°; C2-C5-N16-O17 132° | 0.058 |